**Conformers (computed, gas phase, atoms numbered as in the SMILES, hydrogens last, from a machine-learned potential, ±0.1 kcal/mol)**

**C=C(CO/C=C\B(O)O)P(C)C**

| conformer | shape | ΔE (kcal/mol) |
| --- | --- | --- |
| 1 | C1-C2-C3-O4 -125°; C2-C3-O4-C5 71°; C3-O4-C5-C6 -175°; C5-C6-B7-O8 -1°; C6-B7-O8-H19 -2° | 0.00 |
| 2 | C1-C2-C3-O4 -5°; C2-C3-O4-C5 -79°; C3-O4-C5-C6 168°; C5-C6-B7-O8 -179°; C6-B7-O8-H19 180° | 0.60 |
| 3 | C1-C2-C3-O4 -9°; C2-C3-O4-C5 -76°; C3-O4-C5-C6 172°; C5-C6-B7-O8 1°; C6-B7-O8-H19 1° | 2.78 |
| 4 | C1-C2-C3-O4 137°; C2-C3-O4-C5 -66°; C3-O4-C5-C6 -172°; C5-C6-B7-O8 2°; C6-B7-O8-H19 0° | 3.20 |

**C=C(CO/C=C/B(O)O)[N+](=O)[O-]**

| conformer | shape | ΔE (kcal/mol) |
| --- | --- | --- |
| 1 | C1-C2-C3-O4 -2°; C2-C3-O4-C5 -83°; C3-O4-C5-C6 5°; C5-C6-B7-O8 -179°; C6-B7-O8-H19 0° | 0.00 |
| 2 | C1-C2-C3-O4 119°; C2-C3-O4-C5 -80°; C3-O4-C5-C6 -1°; C5-C6-B7-O8 179°; C6-B7-O8-H19 0° | 2.28 |
| 3 | C1-C2-C3-O4 0°; C2-C3-O4-C5 -84°; C3-O4-C5-C6 5°; C5-C6-B7-O8 179°; C6-B7-O8-H19 -180° | 2.40 |
| 4 | C1-C2-C3-O4 -111°; C2-C3-O4-C5 -176°; C3-O4-C5-C6 -1°; C5-C6-B7-O8 -178°; C6-B7-O8-H19 180° | 3.15 |

**C=C(CO/C=C\B(O)O)[N+](=O)[O-]**

| conformer | shape | ΔE (kcal/mol) |
| --- | --- | --- |
| 1 | C1-C2-C3-O4 -112°; C2-C3-O4-C5 73°; C3-O4-C5-C6 -156°; C5-C6-B7-O8 3°; C6-B7-O8-H19 -1° | 0.00 |
| 2 | C1-C2-C3-O4 -110°; C2-C3-O4-C5 -116°; C3-O4-C5-C6 -174°; C5-C6-B7-O8 -1°; C6-B7-O8-H19 0° | 0.12 |
| 3 | C1-C2-C3-O4 -108°; C2-C3-O4-C5 -118°; C3-O4-C5-C6 -174°; C5-C6-B7-O8 -1°; C6-B7-O8-H19 0° | 2.37 |

**C=C(CO/C=C/B(O)O)c1ccc(F)cc1**

| conformer | shape | ΔE (kcal/mol) |
| --- | --- | --- |
| 1 | C1-C2-C3-O4 -101°; C2-C3-O4-C5 -179°; C3-O4-C5-C6 0°; C5-C6-B7-O8 -1°; C6-B7-O8-H23 180° | 0.00 |
| 2 | C1-C2-C3-O4 142°; C2-C3-O4-C5 -71°; C3-O4-C5-C6 0°; C5-C6-B7-O8 -178°; C6-B7-O8-H23 0° | 0.23 |
| 3 | C1-C2-C3-O4 102°; C2-C3-O4-C5 179°; C3-O4-C5-C6 0°; C5-C6-B7-O8 2°; C6-B7-O8-H23 1° | 1.05 |
| 4 | C1-C2-C3-O4 127°; C2-C3-O4-C5 176°; C3-O4-C5-C6 1°; C5-C6-B7-O8 0°; C6-B7-O8-H23 -180° | 2.37 |
| 5 | C1-C2-C3-O4 -109°; C2-C3-O4-C5 72°; C3-O4-C5-C6 -176°; C5-C6-B7-O8 179°; C6-B7-O8-H23 179° | 3.81 |